**Geometry (calculated, gas phase, Å, at the energy minimum)**

30
C10H15N3OS
H 0.185 1.691 3.081
H 0.252 0.763 -4.413
C 0.096 0.415 0.615
N -0.166 0.377 -1.775
H -1.603 -1.372 1.823
H -1.406 0.979 2.838
C -0.305 2.376 -0.537
N -0.116 -2.285 -1.877
H 1.788 -0.820 3.354
C 0.532 -1.691 -0.844
C 0.128 -0.252 -0.622
C -0.727 1.232 -4.420
H 2.162 -1.133 1.651
C -0.561 -1.521 2.111
H -0.421 3.453 -0.504
H -0.579 -1.692 -2.543
H -0.549 -1.851 3.151
C -0.394 1.677 -1.747
H 2.243 0.518 2.297
N -0.096 1.749 0.603
H -1.497 0.491 -4.224
O 1.370 -2.260 -0.170
C 1.704 -0.429 2.339
H -0.909 1.703 -5.383
S -0.799 2.556 -3.209
C -0.360 0.753 3.046
C 0.223 -0.208 2.005
H -0.300 0.274 4.024
H -0.134 -2.316 1.509
H 0.240 -3.174 -2.178

Structure: CSc1cnc(C(C)(C)C)c(C(N)=O)n1

35
C11H18N2O2SSi
H -0.961 3.053 1.254
H -0.908 0.824 3.357
H 0.542 1.597 3.991
C 3.038 -2.278 0.674
H -3.047 -2.620 -2.714
C -1.311 -0.806 -1.515
H 3.083 0.442 1.852
Si 0.736 1.256 1.565
H -4.007 -1.620 -1.636
H 0.242 -3.405 -0.325
H 2.909 1.411 0.381
O -1.321 1.182 -3.390
O -1.309 1.481 -0.783
H 2.828 -3.009 -0.102
C 0.181 0.834 3.298
N -0.919 -2.080 -1.381
C -2.364 -0.619 -2.552
H 2.966 2.201 1.952
H 0.553 -0.132 3.632
H -4.156 -1.400 -3.394
H 3.816 -2.662 1.330
C -0.053 -2.368 -0.423
H 3.368 -1.342 0.229
H -1.465 1.656 -1.726
C 2.601 1.318 1.424
S 1.581 -2.002 1.708
C 0.457 -1.415 0.463
N -2.427 0.291 -3.451
H -1.499 1.771 -4.127
C -3.470 -1.627 -2.584
C 0.062 -0.074 0.367
H 0.567 3.655 1.916
H 0.417 3.303 0.190
C 0.122 2.975 1.185
C -0.851 0.213 -0.666

Structure: CSc1cnc(/C(C)=N\O)c(O)c1[Si](C)(C)C

36
C11H14N4O4S3
N -1.902 0.728 1.439
C -1.694 -1.467 0.455
S 0.214 3.262 0.305
C -2.429 -0.423 1.018
N 2.346 1.836 -0.531
H 1.332 -0.007 0.853
H -1.982 -2.285 -2.347
N 0.559 -3.823 0.496
H 2.074 1.719 2.048
H -0.409 1.736 -2.360
O 2.122 -2.046 -0.125
C -0.308 -1.297 0.404
S 0.778 -2.463 -0.374
H -3.471 -3.254 -2.233
H 1.656 0.084 -3.184
C 1.103 2.232 -0.802
H -0.168 -4.420 0.128
O 0.315 -2.624 -1.716
H 1.438 -4.276 0.696
H -3.501 -0.530 1.117
C -0.579 0.878 1.358
C 1.587 0.777 -2.365
C -2.907 -2.432 -1.798
C 1.246 2.152 2.605
O 1.019 4.374 0.704
O -1.067 3.459 -0.303
H -3.516 -1.532 -1.805
H 3.489 0.469 -1.486
H 1.058 1.545 3.490
H 1.535 3.153 2.912
N 2.611 0.957 -1.500
C -0.023 2.215 1.766
C 0.570 1.600 -1.940
H -0.817 2.757 2.285
C 0.261 -0.133 0.885
S -2.539 -2.921 -0.095

Structure: CSc1cnc([C@@H](C)S(=O)(=O)c2cc[nH]n2)cc1S(N)(=O)=O

23
C8H10N2OS2
C 0.019 -3.121 -1.924
S 1.130 -2.897 -0.513
H -2.244 -0.167 2.584
H 0.354 -2.523 -2.767
H 0.068 -4.176 -2.186
N 1.798 1.049 -0.458
H 2.399 3.192 -0.547
S -1.422 -1.818 1.025
H -1.144 1.184 1.136
H 1.655 4.688 -0.011
C 0.898 -1.172 -0.222
H -3.440 -1.386 2.114
C -2.656 -0.727 1.749
C -0.231 -0.676 0.456
N 1.652 3.690 -0.097
C 1.871 -0.269 -0.642
H -3.074 -0.052 1.007
C 0.599 2.994 0.374
H 2.749 -0.646 -1.150
C 0.709 1.506 0.166
O -0.369 3.489 0.924
C -0.319 0.703 0.637
H -1.002 -2.865 -1.652

Structure: CSc1cnc(C(N)=O)cc1SC